# Calculated geometry (isolated molecules, Å, at the energy minimum)

16
C5H5N3O2S
O 1.889 1.670 -0.926
H -0.806 -1.890 -0.417
O 1.187 -0.239 -2.376
C -0.542 1.615 -1.840
N -1.523 -3.211 3.090
H -0.836 2.277 -1.030
N 0.800 0.344 1.298
H -0.260 2.189 -2.721
C 0.413 -0.120 0.087
N 0.364 -0.400 2.306
H 1.410 1.129 1.460
C -0.344 -1.248 0.310
H -1.328 0.906 -2.082
C -0.985 -2.379 2.494
S 0.903 0.727 -1.366
C -0.342 -1.371 1.713
SMILES: CS(=O)(=O)c1cc(C#N)n[nH]1